**Conformers of NCNCCO[C@H]1C[C@H](F)[C@@H]2CC[C@@]2(OCc2nc[nH]n2)S1 (calculated, isolated molecules, atoms numbered as in the SMILES, hydrogens last, machine-learned potential, ±0.1 kcal/mol)**

{"conformer": "1", "shape": "H23-N1-C2-N3 -67°; N1-C2-N3-C4 -72°; C2-N3-C4-C5 -178°; N3-C4-C5-O6 62°; C4-C5-O6-C7 -178°", "delta_e_kcal_per_mol": 0.00}
{"conformer": "2", "shape": "H23-N1-C2-N3 -60°; N1-C2-N3-C4 -60°; C2-N3-C4-C5 -169°; N3-C4-C5-O6 -176°; C4-C5-O6-C7 -178°", "delta_e_kcal_per_mol": 0.31}
{"conformer": "3", "shape": "H23-N1-C2-N3 -70°; N1-C2-N3-C4 83°; C2-N3-C4-C5 92°; N3-C4-C5-O6 -64°; C4-C5-O6-C7 168°", "delta_e_kcal_per_mol": 0.62}
{"conformer": "4", "shape": "H23-N1-C2-N3 -67°; N1-C2-N3-C4 -175°; C2-N3-C4-C5 88°; N3-C4-C5-O6 -175°; C4-C5-O6-C7 178°", "delta_e_kcal_per_mol": 1.00}